# Calculated proton affinities (gas phase, 298.15 K, ±2 kJ/mol)

## CNC(=O)C(N)S(C)=O

ion formed: atom; proton affinity (kJ/mol)
- CNC(=O)C(N)S(C)=[OH+]: O; 914.8
- CNC(=[OH+])C(N)S(C)=O: O; 911.6
- CNC(=O)C([NH3+])S(C)=O: N; 905.8

## CNC(=O)C(N)SC

- CNC(=O)C([NH3+])SC: N; 926.0
- CNC(=[OH+])C(N)SC: O; 924.4
- CNC(=O)C(N)[SH+]C: S; 861.9

## CNC(=O)C(N)[N+](=O)[O-]

- CNC(=[OH+])C(N)[N+](=O)[O-]: O; 878.2
- CNC(=O)C([NH3+])[N+](=O)[O-]: N; 870.2

## COC(N)C(=O)NCF

- COC([NH3+])C(=O)NCF: N; 899.6
- COC(N)C(=[OH+])NCF: O; 891.3
- C[OH+]C(N)C(=O)NCF: O; 853.6

## COC(N)C(=O)NCS

- COC(N)C(=[OH+])NCS: O; 911.2
- COC([NH3+])C(=O)NCS: N; 909.7
- C[OH+]C(N)C(=O)NCS: O; 861.3

## COCNC(=O)C(N)F

- COCNC(=[OH+])C(N)F: O; 883.1
- COCNC(=O)C([NH3+])F: N; 869.6

## COCNC(=O)C(N)S

- COCNC(=O)C([NH3+])S: N; 907.1
- COCNC(=[OH+])C(N)S: O; 899.1

## CP(C)CNC(=O)CN

- C[PH+](C)CNC(=O)CN: P; 980.6
- CP(C)CNC(=[OH+])CN: O; 928.8
- CP(C)CNC(=O)C[NH3+]: N; 928.4

## CSC(N)C(=O)NCN

- CSC(N)C(=[OH+])NCN: O; 930.4
- CSC(N)C(=O)NC[NH3+]: N; 930.3
- CSC([NH3+])C(=O)NCN: N; 925.0

## CSC(N)C(=O)NCS

- CSC([NH3+])C(=O)NCS: N; 918.0
- CSC(N)C(=[OH+])NCS: O; 906.2

## CSCNC(=O)C(C)N

- CSCNC(=O)C(C)[NH3+]: N; 921.4
- CSCNC(=[OH+])C(C)N: O; 920.1

## CSCNC(=O)C(N)F

- CSCNC(=[OH+])C(N)F: O; 887.7
- CSCNC(=O)C([NH3+])F: N; 868.6
- C[SH+]CNC(=O)C(N)F: S; 844.3